Calculated conformers (isolated molecules, atoms numbered as in the SMILES, hydrogens last, ±0.1 kcal/mol)

CO[C@H]1CCCc2ccc(B(O)O)cc21

conformer: shape | ΔE (kcal/mol)
- 1: C1-O2-C3-C4 -62°; C9-C10-B11-O12 -2°; C10-B11-O12-H28 0°; C10-B11-O13-H29 179° | 0.00
- 2: C1-O2-C3-C4 171°; C9-C10-B11-O12 -180°; C10-B11-O12-H28 180°; C10-B11-O13-H29 -180° | 0.74
- 3: C1-O2-C3-C4 79°; C9-C10-B11-O12 1°; C10-B11-O12-H28 -180°; C10-B11-O13-H29 -179° | 1.57

COC[P@](CCO)c1[nH]c(CCc2cc[nH]n2)cc1F

- 1: C1-O2-C3-P4 -77°; O2-C3-P4-C5 -81°; C3-P4-C5-C6 75°; P4-C5-C6-O7 -78°; C5-C6-O7-H30 64°; hydrogen bond O7-H···O2 1.87 Å; hydrogen bond N9-H···N17 1.98 Å | 0.00
- 2: C1-O2-C3-P4 -76°; O2-C3-P4-C5 -69°; C3-P4-C5-C6 -15°; P4-C5-C6-O7 -66°; C5-C6-O7-H30 -63°; hydrogen bond N9-H···N17 2.02 Å; hydrogen bond N9-H···O7 2.24 Å | 0.14
- 3: C1-O2-C3-P4 174°; O2-C3-P4-C5 61°; C3-P4-C5-C6 -25°; P4-C5-C6-O7 -58°; C5-C6-O7-H30 82°; hydrogen bond O7-H···O2 1.79 Å; hydrogen bond N9-H···O7 1.93 Å | 0.94
- 4: C1-O2-C3-P4 -175°; O2-C3-P4-C5 -177°; C3-P4-C5-C6 103°; P4-C5-C6-O7 -55°; C5-C6-O7-H30 75°; hydrogen bond N9-H···N17 2.12 Å | 3.68
- 5: C1-O2-C3-P4 168°; O2-C3-P4-C5 38°; C3-P4-C5-C6 -171°; P4-C5-C6-O7 -173°; C5-C6-O7-H30 52° | 3.78

CC(=O)/C(=N/O)NCc1ccon1

- 1: C1-C2-C4-N5 3°; C4-N5-O6-H17 177°; C2-C4-N7-C8 -152°; C4-N7-C8-C9 66°; N7-C8-C9-C10 -68°; hydrogen bond N7-H···O3 2.10 Å | 0.00
- 2: C1-C2-C4-N5 -7°; C4-N5-O6-H17 176°; C2-C4-N7-C8 141°; C4-N7-C8-C9 -52°; N7-C8-C9-C10 -38°; hydrogen bond N7-H···O3 2.12 Å | 0.71
- 3: C1-C2-C4-N5 -8°; C4-N5-O6-H17 -179°; C2-C4-N7-C8 -29°; C4-N7-C8-C9 -64°; N7-C8-C9-C10 86° | 0.94
- 4: C1-C2-C4-N5 -18°; C4-N5-O6-H17 178°; C2-C4-N7-C8 -6°; C4-N7-C8-C9 99°; N7-C8-C9-C10 -72° | 1.05
- 5: C1-C2-C4-N5 -3°; C4-N5-O6-H17 180°; C2-C4-N7-C8 148°; C4-N7-C8-C9 -179°; N7-C8-C9-C10 -57°; hydrogen bond N7-H···O3 2.11 Å | 1.35

CC(=O)O/C(C)=C/c1ccccc1

- 1: C1-C2-O4-C5 177°; C2-O4-C5-C6 -72°; C5-C7-C8-C9 -142° | 0.00
- 2: C1-C2-O4-C5 -175°; C2-O4-C5-C6 76°; C5-C7-C8-C9 -139° | 0.40